Geometry and vibrations, calculated (gas phase, Å, at the energy minimum)

O=[N+]([O-])/C=C/CC(F)(F)F, C4H4F3NO2:

Harmonic vibrations (cm^-1): 36, 58, 80, 131, 208, 263, 292, 370, 442, 526, 544, 584, 640, 719, 748, 846, 873, 921, 992, 1001, 1089, 1161, 1193, 1263, 1290, 1313, 1326, 1389, 1407, 1477, 1598, 1722, 3075, 3136, 3204, 3251
Zero-point energy: 2.428 eV
Entropy at 298.15 K (vibrations below 60 cm^-1 counted as 60): 408.0 J/(mol K)
Rotational constants (GHz): 3.524, 0.543, 0.524

14
O=[N+]([O-])/C=C/CC(F)(F)F C4H4F3NO2
O -0.931 -2.855 -0.794
F 1.837 2.713 0.068
C 0.098 -0.505 0.131
H 0.757 -1.207 -0.362
F 0.403 1.967 -1.357
H -0.100 1.385 1.132
N -1.699 -2.078 -0.252
C 0.663 0.773 0.657
C 1.296 1.601 -0.435
H 1.446 0.568 1.387
O -2.898 -2.264 -0.086
F 2.267 0.928 -1.062
C -1.185 -0.812 0.256
H -1.954 -0.214 0.716

O=[N+]([O-])/C=C\CC(F)(F)F, C4H4F3NO2:

Harmonic vibrations (cm^-1): 17, 55, 106, 125, 190, 334, 348, 376, 410, 538, 561, 596, 640, 673, 781, 820, 881, 920, 939, 986, 1065, 1134, 1200, 1253, 1288, 1305, 1373, 1396, 1428, 1448, 1589, 1714, 3091, 3138, 3183, 3260
Zero-point energy: 2.428 eV
Entropy at 298.15 K (vibrations below 60 cm^-1 counted as 60): 403.9 J/(mol K)
Rotational constants (GHz): 3.457, 0.587, 0.551

14
O=[N+]([O-])/C=C\CC(F)(F)F C4H4F3NO2
F 0.682 -0.296 2.630
F 0.801 1.845 2.401
C 0.243 -0.690 -0.167
H -0.184 -2.064 -1.740
C 0.955 0.686 1.761
O -1.648 0.779 -1.579
H 0.946 -1.393 0.261
C -0.360 -1.109 -1.276
H -0.959 0.758 0.867
H 0.315 1.455 -0.101
C 0.070 0.616 0.546
F 2.250 0.572 1.438
O -1.777 -0.834 -3.029
N -1.334 -0.324 -2.010

O=C(O)c1ccc(OC(F)(F)F)nc1, C7H4F3NO3:

Harmonic vibrations (cm^-1): 34, 58, 76, 108, 126, 198, 275, 284, 345, 422, 435, 446, 497, 518, 554, 598, 629, 631, 661, 717, 741, 784, 794, 856, 864, 956, 975, 1012, 1040, 1122, 1136, 1222, 1237, 1259, 1274, 1289, 1313, 1342, 1399, 1419, 1529, 1632, 1652, 1804, 3214, 3214, 3232, 3780
Zero-point energy: 3.081 eV
Entropy at 298.15 K (vibrations below 60 cm^-1 counted as 60): 449.3 J/(mol K)
Rotational constants (GHz): 2.186, 0.312, 0.287

18
O=C(O)c1ccc(OC(F)(F)F)nc1 C7H4F3NO3
C 1.160 2.585 -0.906
O 0.527 2.944 -2.039
C -0.243 -1.025 0.629
O -0.666 -2.209 1.180
C 0.667 1.303 -0.356
H -0.819 0.933 -1.864
F -2.807 -2.252 0.543
H 1.186 -0.835 2.224
C 1.244 0.802 0.814
O 2.033 3.248 -0.406
C -1.668 -2.922 0.590
C 0.786 -0.391 1.327
H 0.918 3.783 -2.311
N -0.806 -0.583 -0.470
F -1.355 -3.320 -0.633
C -0.350 0.577 -0.958
F -1.845 -3.994 1.344
H 2.038 1.358 1.293

O=C(CCl)OC(=O)Cc1ccncc1, C9H8ClNO3:

Harmonic vibrations (cm^-1): 21, 35, 40, 68, 83, 102, 195, 225, 234, 294, 380, 384, 424, 493, 511, 526, 644, 650, 677, 721, 766, 773, 819, 833, 876, 884, 931, 966, 980, 987, 1004, 1009, 1093, 1105, 1135, 1152, 1226, 1237, 1245, 1259, 1288, 1303, 1328, 1372, 1447, 1461, 1481, 1532, 1615, 1646, 1824, 1848, 3080, 3119, 3149, 3175, 3177, 3190, 3195, 3199
Zero-point energy: 4.365 eV
Entropy at 298.15 K (vibrations below 60 cm^-1 counted as 60): 479.4 J/(mol K)
Rotational constants (GHz): 1.025, 0.442, 0.404

22
O=C(CCl)OC(=O)Cc1ccncc1 C9H8ClNO3
N -2.888 0.966 -1.352
O 1.389 -0.812 2.058
C 2.462 1.596 0.963
H -1.843 0.753 -3.108
H -0.485 -2.324 1.219
C 1.125 -1.008 0.908
H -2.199 -0.565 1.568
C -0.051 -1.785 0.381
C -2.967 0.587 -0.074
C -2.085 -0.305 0.524
H 3.145 2.406 0.739
H -3.776 1.019 0.501
C -1.058 -0.849 -0.238
O 1.900 -0.559 -0.130
C 2.844 0.432 0.079
H -0.184 -0.849 -2.208
H 0.310 -2.494 -0.362
Cl 0.804 2.152 0.664
O 3.887 0.364 -0.492
H 2.535 1.303 2.005
C -1.897 0.438 -2.074
C -0.968 -0.464 -1.571

CN(C)[C@@H](O)C(=O)OCCc1ccccc1, C12H17NO3:

Harmonic vibrations (cm^-1): 21, 28, 34, 43, 72, 100, 109, 144, 227, 232, 243, 268, 275, 312, 349, 376, 389, 411, 422, 441, 464, 509, 601, 629, 641, 672, 712, 764, 771, 815, 839, 862, 894, 927, 939, 989, 1006, 1010, 1019, 1050, 1051, 1074, 1076, 1084, 1093, 1115, 1119, 1174, 1191, 1199, 1222, 1232, 1246, 1257, 1295, 1319, 1325, 1333, 1342, 1365, 1394, 1418, 1444, 1466, 1479, 1489, 1489, 1497, 1502, 1507, 1514, 1529, 1534, 1634, 1655, 1774, 2995, 2997, 3057, 3071, 3084, 3086, 3086, 3108, 3125, 3127, 3149, 3169, 3171, 3187, 3197, 3208, 3749
Zero-point energy: 7.601 eV
Entropy at 298.15 K (vibrations below 60 cm^-1 counted as 60): 538.4 J/(mol K)
Rotational constants (GHz): 1.706, 0.184, 0.178

33
CN(C)[C@@H](O)C(=O)OCCc1ccccc1 C12H17NO3
H 0.298 2.186 -2.919
C -0.148 -0.555 0.609
H -0.791 0.282 0.875
N -1.188 -0.277 -3.469
C -2.327 0.603 -3.252
H -0.957 0.199 -5.533
O 0.016 1.579 -0.978
C 0.899 0.949 3.312
C 0.886 -0.093 5.485
H -2.407 0.864 -2.197
C 0.771 1.045 4.693
C -1.093 -0.662 -4.869
H 1.685 0.525 0.797
H -2.005 -1.183 -5.154
C 1.257 -1.417 3.506
H 0.585 2.007 5.150
O -0.082 -0.664 -0.827
H -0.253 -1.342 -5.002
C 1.238 -0.381 1.207
H 1.455 -2.377 3.046
C 1.147 -0.282 2.704
O 0.412 1.507 -3.596
H -2.261 1.529 -3.835
H 1.224 -2.212 5.498
C 1.130 -1.325 4.888
H 0.813 1.836 2.697
C 0.052 0.282 -3.000
C -0.008 0.482 -1.488
H -3.234 0.075 -3.539
H 0.834 -0.446 -3.219
H -0.602 -1.486 0.937
H 1.860 -1.229 0.916
H 0.791 -0.019 6.559

C=C[C@@H]1CC[C@@H]1C1CC1, C9H14:

Harmonic vibrations (cm^-1): 68, 87, 116, 168, 233, 251, 304, 365, 486, 518, 632, 706, 762, 770, 819, 830, 898, 929, 932, 951, 955, 960, 996, 1016, 1026, 1048, 1065, 1072, 1086, 1133, 1150, 1180, 1200, 1220, 1227, 1251, 1263, 1272, 1280, 1311, 1328, 1375, 1443, 1457, 1473, 1485, 1505, 1518, 1689, 3035, 3053, 3064, 3068, 3115, 3130, 3137, 3140, 3144, 3151, 3153, 3226, 3237, 3239
Zero-point energy: 5.623 eV
Entropy at 298.15 K (vibrations below 60 cm^-1 counted as 60): 392.0 J/(mol K)
Rotational constants (GHz): 2.293, 1.351, 0.974

23
C=C[C@@H]1CC[C@@H]1C1CC1 C9H14
H -1.322 1.372 0.313
C -2.059 -1.053 -0.586
C 2.027 -0.535 -1.932
H 0.253 0.424 -2.463
C -0.929 -0.716 0.342
H -2.027 -1.993 -1.114
H 2.514 1.442 0.975
C -0.467 0.707 0.449
C -2.270 -1.086 0.906
H -2.382 -2.050 1.378
H 0.771 2.109 -0.644
H -2.857 -0.293 1.347
H 0.278 0.301 2.536
H 0.321 2.004 2.039
C 1.667 0.780 0.813
H -2.507 -0.237 -1.135
H 2.015 -0.252 0.846
C 1.003 0.282 -1.691
H -0.151 -1.464 0.429
H 2.122 -1.049 -2.878
C 0.786 1.038 -0.426
H 2.800 -0.707 -1.196
C 0.413 0.976 1.693